# Bonds broken and formed (calculated, isolated molecules, 298.15 K, bond dissociation enthalpies in kJ/mol, ±2 kJ/mol)

CCC(C)(C)CS + methane, C -> methanethiol, CS + CCC(C)(C)C: ΔH 16.0 kJ/mol
  broken: S-C in CCC(C)(C)CS 318.0, C-H in methane, C 438.0
  formed: S-C in methanethiol, CS 311.1, C-H in CCC(C)(C)C 428.9

CCCC(C)(C)C(=O)O + hydrogen peroxide, OO -> CC(O)CC(C)(C)C(=O)O + water, O: ΔH -274.4 kJ/mol
  broken: C-H in CCCC(C)(C)C(=O)O 412.1, O-O in hydrogen peroxide, OO 209.5
  formed: C-O in CC(O)CC(C)(C)C(=O)O 399.6, H-O in water, O 496.4